Calculated conformers of C#C/C=C\[C@@H](C=O)CN (isolated molecules, atoms numbered as in the SMILES, hydrogens last, ±0.1 kcal/mol)

conformer: shape | energy above the lowest (kcal/mol)
1: C3-C4-C5-C6 85°; C4-C5-C6-O7 130°; C4-C5-C8-N9 -58°; C5-C8-N9-H17 166° | 0.00
2: C3-C4-C5-C6 92°; C4-C5-C6-O7 117°; C4-C5-C8-N9 175°; C5-C8-N9-H17 -167° | 0.71
3: C3-C4-C5-C6 97°; C4-C5-C6-O7 117°; C4-C5-C8-N9 175°; C5-C8-N9-H17 60° | 1.27
4: C3-C4-C5-C6 142°; C4-C5-C6-O7 13°; C4-C5-C8-N9 65°; C5-C8-N9-H17 -58° | 1.52
5: C3-C4-C5-C6 157°; C4-C5-C6-O7 -11°; C4-C5-C8-N9 -65°; C5-C8-N9-H17 -174° | 1.63